Relaxed molecules: calculated positions (Å); atoms in the order of the SMILES, hydrogens last

## CP(C)C#[N+][O-]

12
CP(C)C#[N+][O-]
C 0.582 -0.975 1.194
P 0.890 0.002 -0.329
C -0.394 -0.717 -1.425
C 0.062 1.504 0.126
N -0.246 2.612 0.341
O -0.606 3.736 0.577
H 0.906 -1.997 1.003
H -0.467 -0.975 1.480
H 1.181 -0.574 2.009
H -1.375 -0.739 -0.953
H -0.088 -1.733 -1.672
H -0.446 -0.144 -2.349

## C#CCNC(=O)CSC

18
C#CCNC(=O)CSC
C 0.998 1.153 2.896
C 0.258 0.304 2.469
C -0.617 -0.739 1.926
N -0.347 -0.996 0.528
C -1.205 -0.583 -0.437
O -2.312 -0.130 -0.211
C -0.722 -0.769 -1.868
S 1.051 -0.604 -2.132
C 1.230 1.133 -1.689
H 1.639 1.907 3.279
H -0.500 -1.653 2.505
H -1.659 -0.426 1.990
H 0.595 -1.209 0.237
H -1.269 -0.060 -2.485
H -0.989 -1.775 -2.195
H 0.622 1.753 -2.344
H 0.950 1.302 -0.650
H 2.277 1.391 -1.823